Reaction enthalpies from bond strengths (calculated, gas phase, 298.15 K, bond dissociation enthalpies in kJ/mol, from a machine-learned potential, ±2 kJ/mol):

COC(=O)CCCCC(C)C + Br -> COC(=O)CCCCBr + CCC: ΔH 18 kJ/mol
  broken: C-C in COC(=O)CCCCC(C)C 365, Br-H in Br 365
  formed: C-Br in COC(=O)CCCCBr 300, C-H in CCC 412